Calculated conformers of FC(F)(F)C1(Nc2ccccc2)CCSCC1 (isolated molecules, atoms numbered as in the SMILES, hydrogens last, from a machine-learned potential, ±0.4 kJ/mol)

conformer: shape, ΔE (kJ/mol)
1: F1-C2-C5-N6 -52°; C2-C5-N6-C7 -58°; C5-N6-C7-C8 -77°; C2 on C5 equatorial; N6 on C5 axial, 0.0
2: F1-C2-C5-N6 177°; C2-C5-N6-C7 104°; C5-N6-C7-C8 -50°; C2 on C5 equatorial; N6 on C5 axial, 1.5
3: F1-C2-C5-N6 64°; C2-C5-N6-C7 -62°; C5-N6-C7-C8 -76°, 20.1
4: F1-C2-C5-N6 -180°; C2-C5-N6-C7 173°; C5-N6-C7-C8 -98°, 26.5